Proton affinities (computed, gas phase, 298.15 K, machine-learned potential, ±2 kJ/mol)

CS(=O)(=O)CNC(=O)C(N)CN

ion formed,atom,proton affinity (kJ/mol)
CS(=O)(=O)CNC(=O)C(N)C[NH3+],N,976
CS(=O)(=O)CNC(=O)C([NH3+])CN,N,950
CS(=O)(=O)CNC(=[OH+])C(N)CN,O,945

CS(=O)(=O)CNC(=O)C(N)Cl

ion formed,atom,proton affinity (kJ/mol)
CS(=O)(=O)CNC(=O)C([NH3+])Cl,N,884
CS(=O)(=O)CNC(=[OH+])C(N)Cl,O,865

CS(=O)(=O)CNC(=O)C(N)N

ion formed,atom,proton affinity (kJ/mol)
CS(=O)(=O)CNC(=O)C(N)[NH3+],N,926
CS(=O)(=O)CNC(=[OH+])C(N)N,O,900

CS(=O)(=O)CNC(=O)C(N)O

ion formed,atom,proton affinity (kJ/mol)
CS(=O)(=O)CNC(=O)C([NH3+])O,N,899
CS(=O)(=O)CNC(=[OH+])C(N)O,O,870
CS(=O)(=O)CNC(=O)C(N)[OH2+],O,833

CS(=O)(=O)CNC(=O)C(N)S

ion formed,atom,proton affinity (kJ/mol)
CS(=O)(=O)CNC(=O)C([NH3+])S,N,907
CS(=O)(=O)CNC(=[OH+])C(N)S,O,886

CS(=O)(=O)CNC(=O)C(N)S(C)(=O)=O

ion formed,atom,proton affinity (kJ/mol)
CS(=O)(=O)CNC(=O)C([NH3+])S(C)(=O)=O,N,878
CS(=O)(=O)CNC(=[OH+])C(N)S(C)(=O)=O,O,871
CS(=O)(=O)C(N)C(=O)NCS(C)(=O)=[OH+],O,865
CS(=O)(=O)CNC(=O)C(N)S(C)(=O)=[OH+],O,854

CS(=O)(=O)CNC(=O)C(N)[N+](=O)[O-]

ion formed,atom,proton affinity (kJ/mol)
CS(=O)(=O)CNC(=O)C([NH3+])[N+](=O)[O-],N,851
CS(=O)(=O)CNC(=[OH+])C(N)[N+](=O)[O-],O,850

CS(=O)C(N)C(=O)NCc1ccc(C#N)cc1

ion formed,atom,proton affinity (kJ/mol)
CS(=O)C([NH3+])C(=O)NCc1ccc(C#N)cc1,N,902
CS(=O)C(N)C(=[OH+])NCc1ccc(C#N)cc1,O,899
CS(=[OH+])C(N)C(=O)NCc1ccc(C#N)cc1,O,896
CS(=O)C(N)C(=O)NCc1ccc(C#[NH+])cc1,N,835